Conformers of O=C(Nc1ncns1)NC1CCCCCC1, computed (isolated molecules, atoms numbered as in the SMILES, hydrogens last, ±0.1 kcal/mol)

{"conformer": "1", "shape": "O1-C2-N3-C4 178°; C2-N3-C4-N5 1°; O1-C2-N9-C10 -2°; C2-N9-C10-C11 158°; hydrogen bond N9-H···N5 1.98 Å", "delta_e_kcal_per_mol": 0.00}
{"conformer": "2", "shape": "O1-C2-N3-C4 -1°; C2-N3-C4-N5 -178°; O1-C2-N9-C10 -5°; C2-N9-C10-C11 -74°", "delta_e_kcal_per_mol": 0.13}
{"conformer": "3", "shape": "O1-C2-N3-C4 0°; C2-N3-C4-N5 -179°; O1-C2-N9-C10 -11°; C2-N9-C10-C11 158°", "delta_e_kcal_per_mol": 0.75}
{"conformer": "4", "shape": "O1-C2-N3-C4 1°; C2-N3-C4-N5 179°; O1-C2-N9-C10 172°; C2-N9-C10-C11 -72°", "delta_e_kcal_per_mol": 1.08}
{"conformer": "5", "shape": "O1-C2-N3-C4 -179°; C2-N3-C4-N5 0°; O1-C2-N9-C10 2°; C2-N9-C10-C11 -62°; hydrogen bond N9-H···N5 1.96 Å", "delta_e_kcal_per_mol": 1.56}